Geometry, computed (isolated molecules, Å, at the energy minimum):

CN[C@@H]1[C@@H](F)CC[C@@H]2C[C@@H](S(C)(=O)=O)N[C@]21C(C)(C)C, C14H27FN2O2S

47
C14H27FN2O2S
N -0.000 1.229 -0.327
H 1.280 -3.328 2.015
H 1.943 -0.383 -0.371
H 0.480 4.435 -0.803
C -1.939 -0.253 -1.817
H -2.868 -0.741 -2.113
H -2.737 -2.513 -0.657
H -2.137 0.820 -1.853
H -1.461 1.014 2.333
H -2.693 0.859 0.579
H -0.535 1.497 -1.136
H -0.777 -1.921 2.189
C 1.376 3.926 -0.456
O 0.569 4.237 2.006
H -1.174 2.710 0.686
C -1.692 -2.268 -0.459
O 2.227 2.457 1.505
H 0.603 -3.091 -0.252
H 2.409 0.267 -2.504
C -2.664 -0.229 0.531
H 2.178 4.643 -0.297
C -1.563 -0.739 -0.405
C 1.297 -2.343 0.118
C -0.423 1.138 2.043
H 0.722 0.641 -2.853
F 2.564 -2.796 -0.293
H -3.628 -0.560 0.141
C 0.239 -0.122 1.504
C 1.066 -1.007 -0.600
H -1.098 -2.680 -1.272
H 1.583 -0.499 -3.879
H 1.625 -2.056 -2.213
C 0.198 -1.440 2.246
H 2.269 -1.879 1.934
S 1.063 3.211 1.129
H -1.176 -0.515 -2.545
H -2.567 -0.622 1.542
C 1.308 -2.305 1.639
H 1.298 0.156 1.481
C 1.461 -0.159 -2.852
H 1.685 3.140 -1.139
C -0.127 -0.208 0.004
N 1.006 -1.276 -2.033
H 0.413 -1.283 3.304
H 0.121 1.531 2.901
H -1.419 -2.760 0.472
C -0.304 2.065 0.823

Rotational constants (GHz): 0.451, 0.240, 0.232

CN[C@@H]1[C@@H](F)CC[C@@H]2C[C@H](S(C)(=O)=O)N[C@@]21C(C)(C)C, C14H27FN2O2S

47
C14H27FN2O2S
H 2.945 -0.384 -2.196
N 1.478 0.762 1.610
H 1.791 0.680 -2.968
C -2.026 -1.897 0.981
H -0.090 -3.272 -0.361
C -0.513 -1.655 1.062
H 2.882 -0.373 2.654
H -0.996 -1.682 -1.400
F 3.111 1.347 -0.565
H -2.276 -2.771 1.582
H -0.502 1.153 -2.304
C 0.919 -1.135 -2.137
H 3.621 0.922 1.703
H -0.689 3.364 -1.978
H 2.021 -0.882 0.475
O -3.378 2.590 -1.977
C -1.160 0.368 -1.929
C 0.196 -2.946 0.639
O -3.125 2.811 0.488
C -1.913 0.851 -0.701
H 1.370 -2.024 -1.696
S -2.561 2.513 -0.799
H -0.075 -3.744 1.331
H -2.833 0.269 -0.551
C -0.351 -0.806 -1.363
C 1.933 0.011 -2.119
H -1.562 4.574 -1.005
H 2.724 1.293 3.187
C -0.094 -0.455 0.139
H 0.665 -1.396 -3.165
H -0.472 3.413 -0.192
H -2.377 -2.092 -0.032
C 1.849 0.806 -0.828
H 1.281 -2.847 0.670
H 0.883 -1.397 2.727
H 1.258 1.730 1.422
H -2.592 -1.056 1.383
H -1.327 0.804 1.281
C -0.188 -1.420 2.541
N -0.934 0.744 0.353
H 1.181 1.664 -0.927
C 1.378 -0.003 0.376
H -0.602 -0.485 2.915
C -1.158 3.564 -1.019
C 2.752 0.653 2.307
H -0.615 -2.239 3.122
H -1.828 0.075 -2.735

Rotational constants (GHz): 0.415, 0.256, 0.227